Acidities (calculated, isolated molecules, 298.15 K, from a machine-learned potential, ±0.4 kcal/mol)

C=C(O)CC

ion formed: atom | deprotonation enthalpy (kcal/mol)
C=C([O-])CC: O | 357.0

CN=C(CN)OC

CN=C(C[NH-])OC: N | 388.6

O=CCC(O)=CCF

O=C[CH-]C(O)=CCF: C | 331.0
O=CCC([O-])=CCF: O | 337.2